Computed conformers (gas phase, atoms numbered as in the SMILES, hydrogens last, ±0.004 eV)

**CC(C)O[C@@]1(CN)N[C@@H](S)N[C@@H]1N**

| conformer | shape | ΔE (eV) |
| --- | --- | --- |
| 1 | C1-C2-O4-C5 128°; C2-O4-C5-C6 69°; O4-C5-C6-N7 175°; C5-C6-N7-H23 178°; N8-C9-S10-H27 -48°; hydrogen bond N13-H···N7 2.29 Å | 0.000 |
| 2 | C1-C2-O4-C5 107°; C2-O4-C5-C6 -69°; O4-C5-C6-N7 -62°; C5-C6-N7-H23 176°; N8-C9-S10-H27 -151° | 0.041 |
| 3 | C1-C2-O4-C5 118°; C2-O4-C5-C6 175°; O4-C5-C6-N7 165°; C5-C6-N7-H23 -69°; N8-C9-S10-H27 -79°; hydrogen bond N13-H···N7 2.21 Å | 0.088 |
| 4 | C1-C2-O4-C5 131°; C2-O4-C5-C6 64°; O4-C5-C6-N7 164°; C5-C6-N7-H23 -69°; N8-C9-S10-H27 -51°; hydrogen bond N13-H···N7 2.18 Å | 0.117 |
| 5 | C1-C2-O4-C5 130°; C2-O4-C5-C6 68°; O4-C5-C6-N7 172°; C5-C6-N7-H23 -54°; N8-C9-S10-H27 -170° | 0.147 |

**CC(C)O[C@@]1(CN)N[C@@H](S)N[C@H]1N**

| conformer | shape | ΔE (eV) |
| --- | --- | --- |
| 1 | C1-C2-O4-C5 94°; C2-O4-C5-C6 -148°; O4-C5-C6-N7 73°; C5-C6-N7-H23 -69°; N8-C9-S10-H27 177°; hydrogen bond N8-H···N7 2.27 Å | 0.000 |
| 2 | C1-C2-O4-C5 98°; C2-O4-C5-C6 -158°; O4-C5-C6-N7 68°; C5-C6-N7-H23 -65°; N8-C9-S10-H27 -172° | 0.030 |
| 3 | C1-C2-O4-C5 142°; C2-O4-C5-C6 -47°; O4-C5-C6-N7 -43°; C5-C6-N7-H23 -52°; N8-C9-S10-H27 -148° | 0.084 |
| 4 | C1-C2-O4-C5 -127°; C2-O4-C5-C6 -73°; O4-C5-C6-N7 87°; C5-C6-N7-H23 -79°; N8-C9-S10-H27 38° | 0.094 |
| 5 | C1-C2-O4-C5 175°; C2-O4-C5-C6 -45°; O4-C5-C6-N7 -60°; C5-C6-N7-H23 179°; N8-C9-S10-H27 72° | 0.116 |

**CC(C)O[C@@]1(CN)N[C@H](S)N[C@@H]1N**

| conformer | shape | ΔE (eV) |
| --- | --- | --- |
| 1 | C1-C2-O4-C5 104°; C2-O4-C5-C6 178°; O4-C5-C6-N7 168°; C5-C6-N7-H23 -59°; N8-C9-S10-H27 -53°; hydrogen bond N13-H···N7 2.11 Å | 0.000 |
| 2 | C1-C2-O4-C5 114°; C2-O4-C5-C6 71°; O4-C5-C6-N7 58°; C5-C6-N7-H23 74°; N8-C9-S10-H27 161° | 0.012 |
| 3 | C1-C2-O4-C5 133°; C2-O4-C5-C6 -74°; O4-C5-C6-N7 -45°; C5-C6-N7-H23 -81°; N8-C9-S10-H27 55° | 0.100 |
| 4 | C1-C2-O4-C5 107°; C2-O4-C5-C6 -164°; O4-C5-C6-N7 67°; C5-C6-N7-H23 -46°; N8-C9-S10-H27 67° | 0.121 |

**CC(C)O[C@@]1(CN)N[C@H](S)N[C@H]1N**

| conformer | shape | ΔE (eV) |
| --- | --- | --- |
| 1 | C1-C2-O4-C5 -116°; C2-O4-C5-C6 -73°; O4-C5-C6-N7 175°; C5-C6-N7-H23 79°; N8-C9-S10-H27 55°; hydrogen bond N8-H···N7 2.27 Å | 0.000 |
| 2 | C1-C2-O4-C5 96°; C2-O4-C5-C6 -159°; O4-C5-C6-N7 68°; C5-C6-N7-H23 -68°; N8-C9-S10-H27 52° | 0.035 |
| 3 | C1-C2-O4-C5 131°; C2-O4-C5-C6 -79°; O4-C5-C6-N7 -53°; C5-C6-N7-H23 60°; N8-C9-S10-H27 -58° | 0.069 |
| 4 | C1-C2-O4-C5 -119°; C2-O4-C5-C6 -66°; O4-C5-C6-N7 177°; C5-C6-N7-H23 90°; N8-C9-S10-H27 180° | 0.131 |
| 5 | C1-C2-O4-C5 91°; C2-O4-C5-C6 -144°; O4-C5-C6-N7 66°; C5-C6-N7-H23 71°; N8-C9-S10-H27 83° | 0.168 |

**Nc1cccc(/C=C\CC(=O)O)c1**

| conformer | shape | ΔE (eV) |
| --- | --- | --- |
| 1 | H14-N1-C2-C3 -157°; C5-C6-C7-C8 -133°; C7-C8-C9-C10 -105°; C8-C9-C10-O11 32°; C9-C10-O12-H23 -177° | 0.000 |
| 2 | H14-N1-C2-C3 -28°; C5-C6-C7-C8 -40°; C7-C8-C9-C10 106°; C8-C9-C10-O11 -105°; C9-C10-O12-H23 -177° | 0.003 |
| 3 | H14-N1-C2-C3 -156°; C5-C6-C7-C8 38°; C7-C8-C9-C10 146°; C8-C9-C10-O11 5°; C9-C10-O12-H23 -180° | 0.011 |
| 4 | H14-N1-C2-C3 157°; C5-C6-C7-C8 -137°; C7-C8-C9-C10 -117°; C8-C9-C10-O11 -90°; C9-C10-O12-H23 -177° | 0.018 |
| 5 | H14-N1-C2-C3 156°; C5-C6-C7-C8 -47°; C7-C8-C9-C10 106°; C8-C9-C10-O11 -19°; C9-C10-O12-H23 177° | 0.025 |

**CC(=O)C[C@@H](C#N)CCCl**

| conformer | shape | ΔE (eV) |
| --- | --- | --- |
| 1 | C1-C2-C4-C5 173°; C2-C4-C5-C6 166°; C4-C5-C8-C9 -178°; C5-C8-C9-Cl10 -62° | 0.000 |
| 2 | C1-C2-C4-C5 164°; C2-C4-C5-C6 173°; C4-C5-C8-C9 -61°; C5-C8-C9-Cl10 81° | 0.008 |
| 3 | C1-C2-C4-C5 172°; C2-C4-C5-C6 164°; C4-C5-C8-C9 175°; C5-C8-C9-Cl10 179° | 0.014 |
| 4 | C1-C2-C4-C5 -166°; C2-C4-C5-C6 67°; C4-C5-C8-C9 178°; C5-C8-C9-Cl10 -64° | 0.020 |
| 5 | C1-C2-C4-C5 -165°; C2-C4-C5-C6 69°; C4-C5-C8-C9 179°; C5-C8-C9-Cl10 -178° | 0.050 |